Enthalpies of isomers, computed (gas phase, 298.15 K)

C14H26O (±1 kJ/mol):

isomer,enthalpy above the lowest of these (kJ/mol)
CCO[C@@H]1CCC[C@@H]2CCCC[C@@H]2CC1,8
CCO[C@@H]1CCC[C@H]2CCCC[C@@H]2CC1,2
CCO[C@@H]1CCC[C@H]2CCCC[C@H]2CC1,9
CCO[C@@H]1CCC[C@@H]2CCCC[C@H]2CC1,0

C5H6N2O5 (±0.9 kJ/mol):

isomer,enthalpy above the lowest of these (kJ/mol)
NC(=O)[C@@H]1C[C@H]([N+](=O)[O-])C(=O)O1,0
NC(=O)[C@@H]1C[C@@H]([N+](=O)[O-])C(=O)O1,1

C12H16ClFN6O3S (±1.4 kJ/mol):

isomer,enthalpy above the lowest of these (kJ/mol)
NC(=O)[C@@](F)(N[C@@]1(Cl)CC[C@]2([N+](=O)[O-])CCC[C@H]2C1)c1nnns1,0
NC(=O)[C@@](F)(N[C@@]1(Cl)CC[C@@]2([N+](=O)[O-])CCC[C@@H]2C1)c1nnns1,4
NC(=O)[C@@](F)(N[C@@]1(Cl)CC[C@]2([N+](=O)[O-])CCC[C@@H]2C1)c1nnns1,0
NC(=O)[C@@](F)(N[C@@]1(Cl)CC[C@@]2([N+](=O)[O-])CCC[C@H]2C1)c1nnns1,3

C12H12ClN (±1 kJ/mol):

isomer,enthalpy above the lowest of these (kJ/mol)
C=CC/N=C/C=C\c1ccc(Cl)cc1,13
C=CC/N=C\C=C/c1ccc(Cl)cc1,26
C=CC/N=C\C=C\c1ccc(Cl)cc1,14
C=CC/N=C/C=C/c1ccc(Cl)cc1,0

C8H12O2S (±0.9 kJ/mol):

isomer,enthalpy above the lowest of these (kJ/mol)
C=C/C=C(/CCO)C(=O)SC,10
C=C/C=C(\CCO)C(=O)SC,0

C11H12O3 (±1 kJ/mol):

isomer,enthalpy above the lowest of these (kJ/mol)
CC(=O)O[C@@H]1C[C@@H]1Oc1ccccc1,1
CC(=O)O[C@@H]1C[C@H]1Oc1ccccc1,0

C10H10O3S (±3 kJ/mol):

isomer,enthalpy above the lowest of these (kJ/mol)
CSCOC(=O)c1cccc(C=O)c1,60
COC(=O)c1cccc(C(=O)CS)c1,40
CSc1cccc(C(=O)CC(=O)O)c1,8
CC(=O)OCC(=O)c1cccc(S)c1,37
CC(=O)COC(=O)c1cccc(S)c1,38
CSCC(=O)c1cccc(C(=O)O)c1,0
CC(=O)Oc1cccc(C(=O)CS)c1,41
COC(=O)CC(=O)c1cccc(S)c1,46

C6H11N3 (±1.7 kJ/mol):

isomer,enthalpy above the lowest of these (kJ/mol)
CC(C)(C)n1ccnn1,58
CN(C)c1cncn1C,53
CC(C)Nc1cnc[nH]1,0
CC(C)(C)c1cnn[nH]1,54